# Computed geometry of COC(=O)c1cc(Br)cc(Br)c1C(=O)N[C@@H]1CCN[C@H]2CNN[C@H]21, C15H18Br2N4O3 (isolated molecules, Å, at the energy minimum)

42
COC(=O)c1cc(Br)cc(Br)c1C(=O)N[C@@H]1CCN[C@H]2CNN[C@H]21
C 3.35 -1.11 1.86
O 2.96 -0.42 0.66
C 3.58 -0.85 -0.44
O 4.48 -1.65 -0.45
C 3.06 -0.18 -1.68
C 3.99 0.05 -2.68
C 3.59 0.67 -3.85
Br 4.85 1.01 -5.21
C 2.27 1.02 -4.06
C 1.34 0.76 -3.05
Br -0.46 1.20 -3.40
C 1.71 0.17 -1.84
C 0.69 -0.24 -0.81
O 0.47 -1.43 -0.61
N 0.09 0.77 -0.16
C -0.98 0.59 0.81
C -0.53 -0.21 2.03
C -1.64 -0.23 3.10
N -2.91 0.20 2.51
C -3.22 -0.51 1.27
C -4.53 0.00 0.70
N -4.18 1.20 -0.07
N -2.92 0.89 -0.69
C -2.21 -0.08 0.18
H 4.41 -0.98 2.04
H 3.12 -2.17 1.76
H 2.76 -0.66 2.65
H 5.02 -0.25 -2.53
H 1.95 1.48 -4.98
H 0.27 1.70 -0.49
H -1.27 1.59 1.13
H 0.38 0.24 2.44
H -0.27 -1.22 1.71
H -1.40 0.46 3.91
H -1.71 -1.24 3.53
H -3.65 0.06 3.18
H -3.21 -1.60 1.40
H -4.96 -0.74 0.02
H -5.27 0.24 1.47
H -3.99 1.95 0.58
H -3.15 0.44 -1.56
H -1.87 -0.93 -0.40

Rotational constants (GHz): 0.287, 0.091, 0.071